Effects of one substituent, computed (gas phase)

**Length of the C-C bond**

| substituent | molecule | length of the C-C bond (Å) |
| --- | --- | --- |
| cyano | C=C(C)C=C=CCC#N | 1.511 |
| phenyl | C=C(C)C=C=CCc1ccccc1 | 1.509 |
| chloromethyl | C=C(C)C=C=CCCCl | 1.503 |
| H | C=C(C)C=C=CC | 1.503 |
| isopropenyl | C=C(C)C=C=CCC(=C)C | 1.510 |
| methoxymethyl | C=C(C)C=C=CCCOC | 1.505 |
| carboxymethyl | C=C(C)C=C=CCCC(=O)O | 1.509 |
| 4-chlorophenyl | C=C(C)C=C=CCc1ccc(Cl)cc1 | 1.511 |

**Length of the C=O bond**

| substituent | molecule | length of the C=O bond (Å) |
| --- | --- | --- |
| vinyl | C=CCC(=O)NCOc1ccccc1 | 1.218 |
| trifluoromethoxy | O=C(COC(F)(F)F)NCOc1ccccc1 | 1.217 |
| allyl | C=CCCC(=O)NCOc1ccccc1 | 1.219 |
| isopropyl | CC(C)CC(=O)NCOc1ccccc1 | 1.219 |
| cyanomethyl | N#CCCC(=O)NCOc1ccccc1 | 1.218 |
| H | CC(=O)NCOc1ccccc1 | 1.217 |
| cyclopropyl | O=C(CC1CC1)NCOc1ccccc1 | 1.219 |

| substituent | molecule | length of the C=O bond (Å) |
| --- | --- | --- |
| formyl | COC(=O)CC(=O)OCC=O | 1.202 |
| methylthio | COC(=O)CC(=O)OCSC | 1.202 |
| methylsulfonyl | COC(=O)CC(=O)OCS(C)(=O)=O | 1.199 |
| mercapto | COC(=O)CC(=O)OCS | 1.202 |
| cyclopropyl | COC(=O)CC(=O)OCC1CC1 | 1.202 |
| vinyl | C=CCOC(=O)CC(=O)OC | 1.202 |
| hydroxymethyl | COC(=O)CC(=O)OCCO | 1.203 |
| phenyl | COC(=O)CC(=O)OCc1ccccc1 | 1.201 |
| acetamido | COC(=O)CC(=O)OCNC(C)=O | 1.205 |
| hydroxy | COC(=O)CC(=O)OCO | 1.207 |
| benzyl | COC(=O)CC(=O)OCCc1ccccc1 | 1.201 |
| carboxy | COC(=O)CC(=O)OCC(=O)O | 1.199 |
| acetoxy | COC(=O)CC(=O)OCOC(C)=O | 1.197 |
| chloro | COC(=O)CC(=O)OCCl | 1.196 |
| aminomethyl | COC(=O)CC(=O)OCCN | 1.203 |
| cyano | COC(=O)CC(=O)OCC#N | 1.199 |
| bromo | COC(=O)CC(=O)OCBr | 1.196 |
| fluoro | COC(=O)CC(=O)OCF | 1.196 |
| ethynyl | C#CCOC(=O)CC(=O)OC | 1.201 |
| methoxy | COCOC(=O)CC(=O)OC | 1.202 |
| isopropyl | COC(=O)CC(=O)OCC(C)C | 1.203 |
| carbamoyl | COC(=O)CC(=O)OCC(N)=O | 1.200 |
| tert-butyl | COC(=O)CC(=O)OCC(C)(C)C | 1.202 |
| ethyl | CCCOC(=O)CC(=O)OC | 1.203 |
| methyl | CCOC(=O)CC(=O)OC | 1.203 |
| trifluoromethyl | COC(=O)CC(=O)OCC(F)(F)F | 1.199 |
| acetyl | COC(=O)CC(=O)OCC(C)=O | 1.202 |
| amino | COC(=O)CC(=O)OCN | 1.204 |
| H | COC(=O)CC(=O)OC | 1.202 |
| dimethylamino | COC(=O)CC(=O)OCN(C)C | 1.204 |
| nitro | COC(=O)CC(=O)OC[N+](=O)[O-] | 1.195 |
| methoxycarbonyl | COC(=O)COC(=O)CC(=O)OC | 1.200 |